Bond strengths, computed (gas phase, 298.15 K, ±0.6 kcal/mol)

CC(=O)OC1CC(=O)N(Cc2ccccc2)C1

bond	radicals formed	bond dissociation enthalpy (kcal/mol)
C-C	methyl radical ([CH3]) + O=[C]OC1CC(=O)N(Cc2ccccc2)C1	95.4
C-O	acetyl radical (C[C]=O) + [O]C1CC(=O)N(Cc2ccccc2)C1	101.4
C-O	CC([O])=O + O=C1C[CH]CN1Cc1ccccc1	89.0
C-N	CC(=O)OC1C[N]C(=O)C1 + benzyl radical ([CH2]c1ccccc1)	84.5
C-C	[CH2]N1CC(OC(C)=O)CC1=O + phenyl radical ([c]1ccccc1)	96.9
C-H	[CH2]C(=O)OC1CC(=O)N(Cc2ccccc2)C1 + hydrogen atom ([H])	99.0
C-H	CC(=O)O[C]1CC(=O)N(Cc2ccccc2)C1 + hydrogen atom ([H])	99.7
C-H	CC(=O)OC1[CH]C(=O)N(Cc2ccccc2)C1 + hydrogen atom ([H])	97.6
C-H	CC(=O)OC1CC(=O)N([CH]c2ccccc2)C1 + hydrogen atom ([H])	87.7
C-H	CC(=O)OC1CC(=O)N(Cc2[c]cccc2)C1 + hydrogen atom ([H])	113.2
C-H	CC(=O)OC1CC(=O)N(Cc2c[c]ccc2)C1 + hydrogen atom ([H])	112.6
C-H	CC(=O)OC1CC(=O)N(Cc2cc[c]cc2)C1 + hydrogen atom ([H])	112.9
C-H	CC(=O)OC1[CH]N(Cc2ccccc2)C(=O)C1 + hydrogen atom ([H])	92.6

C#Cc1cccc(OC)n1

bond	radicals formed	bond dissociation enthalpy (kcal/mol)
C-C	[C]#C + COc1ccc[c]n1	134.0
C-O	C#Cc1ccc[c]n1 + methoxy radical (C[O])	104.8
C-O	C#Cc1cccc([O])n1 + methyl radical ([CH3])	74.7
C-H	[C]#Cc1cccc(OC)n1 + hydrogen atom ([H])	131.6
C-H	C#Cc1[c]ccc(OC)n1 + hydrogen atom ([H])	115.3
C-H	C#Cc1c[c]cc(OC)n1 + hydrogen atom ([H])	112.7
C-H	C#Cc1cc[c]c(OC)n1 + hydrogen atom ([H])	115.0
C-H	C#Cc1cccc(O[CH2])n1 + hydrogen atom ([H])	98.6